**Calculated bond dissociation enthalpies of C#Cc1cccc2cc(NC(C)=O)[nH]c12 (gas phase, 298.15 K, machine-learned potential, ±3 kJ/mol)**

bond: radicals formed; bond dissociation enthalpy (kJ/mol)
C-C: [C]#C + CC(=O)Nc1cc2ccc[c]c2[nH]1; 595
C-N: C#Cc1cccc2c[c][nH]c12 + CC([NH])=O; 498
C-N: C#Cc1cccc2cc([NH])[nH]c12 + acetyl radical (C[C]=O); 317
C-C: C#Cc1cccc2cc(N[C]=O)[nH]c12 + methyl radical ([CH3]); 379
C-H: [C]#Cc1cccc2cc(NC(C)=O)[nH]c12 + hydrogen atom ([H]); 532
C-H: C#Cc1[c]ccc2cc(NC(C)=O)[nH]c12 + hydrogen atom ([H]); 478
C-H: C#Cc1c[c]cc2cc(NC(C)=O)[nH]c12 + hydrogen atom ([H]); 473
C-H: C#Cc1cc[c]c2cc(NC(C)=O)[nH]c12 + hydrogen atom ([H]); 474
C-H: C#Cc1cccc2[c]c(NC(C)=O)[nH]c12 + hydrogen atom ([H]); 504
N-H: C#Cc1cccc2cc([N]C(C)=O)[nH]c12 + hydrogen atom ([H]); 355
C-H: C#Cc1cccc2cc(NC([CH2])=O)[nH]c12 + hydrogen atom ([H]); 408
N-H: C#Cc1cccc2c1[N]C(NC(C)=O)=C2 + hydrogen atom ([H]); 377